Dissociation curves, computed (isolated molecules, molecules kept rigid in the shapes that they have in contact, zero with the same shapes far apart, ±0.4 kJ/mol):

O=CC[P@@H]O and methyl formate (COC=O), H···O:

distance (Å)	interaction energy (kJ/mol)
1.47	-7
1.67	-25
1.87	-28
2.07	-26
2.27	-23
2.57	-17
2.87	-13
3.37	-8
3.87	-5
4.87	-2
5.87	-1
7.87	0

NC(=S)CO and aniline (Nc1ccccc1), S···H:

distance (Å)	interaction energy (kJ/mol)
2.23	-27
2.43	-40
2.63	-44
2.83	-42
3.03	-37
3.33	-30
3.63	-23
4.13	-14
4.63	-9
5.63	-4
6.63	-2
8.63	-1

C[C@@H](F)[C@@H]1CO1 and dimethyl sulfide (CSC), C···S:

distance (Å)	interaction energy (kJ/mol)
3.40	-11
3.60	-18
3.80	-20
4.00	-19
4.20	-17
4.50	-13
4.80	-10
5.30	-6
5.80	-4
6.80	-1
7.80	-1
9.80	0

CCC(C)(C)[SiH3] and methanol (CO), Si···O:

distance (Å)	interaction energy (kJ/mol)
3.64	-6
3.84	-11
4.04	-12
4.24	-11
4.44	-10
4.74	-8
5.04	-6
5.54	-3
6.04	-2
7.04	-1
8.04	0
10.04	0

C=C=COC and furan (c1ccoc1), C···C:

distance (Å)	interaction energy (kJ/mol)
2.99	-5
3.19	-11
3.39	-13
3.59	-12
3.79	-11
4.09	-8
4.39	-6
4.89	-3
5.39	-2
6.39	-1
7.39	0
9.39	0

acetaldehyde (CC=O) and nitromethane (C[N+](=O)[O-]), C···O:

distance (Å)	interaction energy (kJ/mol)
2.62	-13
2.82	-24
3.02	-26
3.22	-25
3.42	-22
3.72	-17
4.02	-13
4.52	-9
5.02	-6
6.02	-3
7.02	-2
9.02	-1